Conformers of O=C(C[SiH3])NCc1ccco1, computed (gas phase, atoms numbered as in the SMILES, hydrogens last, from a machine-learned potential, ±0.1 kcal/mol)

{"conformer": "1", "shape": "O1-C2-C3-Si4 -76°; O1-C2-N5-C6 13°; C2-N5-C6-C7 80°; N5-C6-C7-C8 -99°", "relative_energy_kcal_per_mol": 0.00}
{"conformer": "2", "shape": "O1-C2-C3-Si4 -57°; O1-C2-N5-C6 -8°; C2-N5-C6-C7 -83°; N5-C6-C7-C8 100°", "relative_energy_kcal_per_mol": 0.27}
{"conformer": "3", "shape": "O1-C2-C3-Si4 -25°; O1-C2-N5-C6 7°; C2-N5-C6-C7 91°; N5-C6-C7-C8 -101°", "relative_energy_kcal_per_mol": 0.61}
{"conformer": "4", "shape": "O1-C2-C3-Si4 -74°; O1-C2-N5-C6 8°; C2-N5-C6-C7 118°; N5-C6-C7-C8 114°", "relative_energy_kcal_per_mol": 0.81}
{"conformer": "5", "shape": "O1-C2-C3-Si4 77°; O1-C2-N5-C6 -6°; C2-N5-C6-C7 164°; N5-C6-C7-C8 -121°", "relative_energy_kcal_per_mol": 0.84}